## Computed electron affinities of radicals (gas phase, 298.15 K, machine-learned potential, ±0.02 eV)

radical	anion	electron affinity (eV)
[CH2]C(=O)NCON=O	[CH2-]C(=O)NCON=O	2.023
CC(=O)[N]CON=O	CC(=O)[N-]CON=O	3.224
CCC(C)(C)[NH]	CCC(C)(C)[NH-]	0.880
NCN[C](CO)C(=O)O	NCN[C-](CO)C(=O)O	1.633
NCNC(C[O])C(=O)O	NCNC(C[O-])C(=O)O	2.873
CCc1cc(C[O])no1	CCc1cc(C[O-])no1	2.250
O=C([CH]O)C(O)C(F)F	O=C([CH-]O)C(O)C(F)F	2.187
[O]CC(=O)C(O)C(F)F	O=C(C[O-])C(O)C(F)F	3.029
O=C(CO)[C](O)C(F)F	O=C(CO)[C-](O)C(F)F	2.342
[O]C(C(=O)CO)C(F)F	O=C(CO)C([O-])C(F)F	3.211
[S]CC#CCBr	[S-]CC#CCBr	2.458